One bond to hydrogen stretched or pressed: computed positions (Å) and forces (eV/Å, ±0.009); atoms in the order of the SMILES, hydrogens last

molecule	bond	relaxed length (Å)	length (Å)	force on H, away from its neighbour (eV/Å)	energy above the relaxed shape (eV)
CN(C)BCN(C)C	C1–H9	1.094	1.422	-4.250	0.954

CN(C)BCN(C)C

atom x y z Fx Fy Fz
C1 0.996 -1.603 -0.532 0.128 -0.125 -3.233
N2 -0.426 -1.639 -0.237 0.441 -0.153 -0.366
C3 -1.051 -2.864 -0.701 -0.039 -0.053 0.016
B4 -1.144 -0.658 0.438 -0.021 0.155 0.050
C5 -0.591 0.715 1.010 0.001 0.004 -0.029
N6 0.588 1.325 0.398 -0.013 -0.014 -0.008
C7 0.994 2.499 1.146 -0.009 0.022 -0.010
C8 0.295 1.699 -0.974 -0.007 -0.033 -0.007
H9 1.212 -1.664 -1.936 -0.602 0.158 4.204
H10 1.433 -0.691 -0.139 0.027 0.078 -0.293
H11 1.488 -2.469 -0.084 0.013 -0.048 -0.375
H12 -0.953 -2.956 -1.785 0.030 0.030 0.010
H13 -2.105 -2.863 -0.439 0.012 0.005 0.016
H14 -0.570 -3.733 -0.246 -0.008 0.009 -0.014
H15 -2.297 -0.903 0.649 0.028 -0.014 0.006
H16 -1.427 1.440 1.017 -0.006 -0.001 0.002
H17 -0.370 0.537 2.070 -0.004 -0.010 0.009
H18 0.197 3.260 1.186 0.014 -0.019 0.002
H19 1.873 2.947 0.682 -0.002 -0.003 0.006
H20 1.247 2.217 2.167 0.003 -0.003 0.014
H21 1.176 2.150 -1.429 0.008 -0.002 -0.006
H22 -0.534 2.422 -1.034 -0.007 0.013 0.005
H23 0.018 0.817 -1.550 0.013 0.008 0.002